Calculated bond lengths and angles of CC(=O)C#Cc1ccnc(Cl)n1 (gas phase, atoms numbered as in the SMILES, hydrogens last)

bond	length (Å)
C1-C2	1.501
C2=O3	1.211
C2-C4	1.461
C4#C5	1.209
C5-C6	1.432
C6:C7	1.392
C7:C8	1.386
C8:N9	1.334
N9:C10	1.327
C10-Cl11	1.721
C10:N12	1.323
N12:C6	1.342
C1-H13	1.090
C1-H14	1.085
C1-H15	1.090
C7-H16	1.078
C8-H17	1.081

angle	value (degrees)
C1-C2-O3	123.9
C1-C2-C4	115.4
O3-C2-C4	120.7
C2-C4-C5	177.3
C4-C5-C6	177.8
C5-C6-C7	120.9
C5-C6-N12	117.1
C7-C6-N12	122.0
C6-C7-C8	116.4
C7-C8-N9	122.6
C8-N9-C10	115.1
N9-C10-Cl11	115.8
N9-C10-N12	128.5
Cl11-C10-N12	115.7